# Enthalpies of homolysis (calculated, isolated molecules, 298.15 K, ±2 kJ/mol)

## CC#Cc1ccc(F)cc1

bond	radicals formed	enthalpy of homolysis (kJ/mol)
C-C	methyl radical, [CH3] + [C]#Cc1ccc(F)cc1	515.7
C-C	[C]#CC + Fc1cc[c]cc1	586.5
C-F	CC#Cc1cc[c]cc1 + fluorine atom, [F]	529.8
C-H	[CH2]C#Cc1ccc(F)cc1 + hydrogen atom, [H]	370.0
C-H	CC#Cc1[c]cc(F)cc1 + hydrogen atom, [H]	477.3
C-H	CC#Cc1c[c]c(F)cc1 + hydrogen atom, [H]	482.1

## NC(=O)c1ccc2nc(C(N)=O)[nH]c2c1

bond	radicals formed	enthalpy of homolysis (kJ/mol)
C-N	amino radical, [NH2] + NC(=O)c1nc2ccc([C]=O)cc2[nH]1	409.6
C-C	N[C]=O + NC(=O)c1nc2cc[c]cc2[nH]1	424.1
C-C	NC(=O)c1ccc2n[c][nH]c2c1 + N[C]=O	459.7
C-N	NC(=O)c1ccc2nc([C]=O)[nH]c2c1 + amino radical, [NH2]	447.2
N-H	[NH]C(=O)c1ccc2nc(C(N)=O)[nH]c2c1 + hydrogen atom, [H]	461.4
C-H	NC(=O)c1[c]cc2nc(C(N)=O)[nH]c2c1 + hydrogen atom, [H]	465.0
C-H	NC(=O)c1c[c]c2nc(C(N)=O)[nH]c2c1 + hydrogen atom, [H]	480.4
N-H	[NH]C(=O)c1nc2ccc(C(N)=O)cc2[nH]1 + hydrogen atom, [H]	488.0
N-H	NC(=O)C1=Nc2ccc(C(N)=O)cc2[N]1 + hydrogen atom, [H]	448.5
C-H	NC(=O)c1[c]c2[nH]c(C(N)=O)nc2cc1 + hydrogen atom, [H]	471.4

## CN(C)CC(=O)N(C)C[N+](=O)[O-]

bond	radicals formed	enthalpy of homolysis (kJ/mol)
C-N	methyl radical, [CH3] + C[N]CC(=O)N(C)C[N+](=O)[O-]	336.3
C-N	C[N]C + [CH2]C(=O)N(C)C[N+](=O)[O-]	322.2
C-C	[CH2]N(C)C + CN([C]=O)C[N+](=O)[O-]	336.0
C-N	CN(C)C[C]=O + C[N]C[N+](=O)[O-]	395.4
C-N	CN(C)CC(=O)[N]C[N+](=O)[O-] + methyl radical, [CH3]	394.5
C-N	C[N]C(=O)CN(C)C + [CH2][N+](=O)[O-]	391.2
C-H	[CH2]N(C)CC(=O)N(C)C[N+](=O)[O-] + hydrogen atom, [H]	393.2
C-H	CN(C)[CH]C(=O)N(C)C[N+](=O)[O-] + hydrogen atom, [H]	348.5
C-H	[CH2]N(C[N+](=O)[O-])C(=O)CN(C)C + hydrogen atom, [H]	400.8
C-H	CN(C)CC(=O)N(C)[CH][N+](=O)[O-] + hydrogen atom, [H]	389.1
C-N	[CH2]N(C)C(=O)CN(C)C + O=[N+][O-]	236.3

## O=P(O)(O)OCCF

bond	radicals formed	enthalpy of homolysis (kJ/mol)
O-P	O=[P](O)OCCF + hydroxyl radical, [OH]	521.0
O-P	O=[P](O)O + [O]CCF	478.0
C-O	[O]P(=O)(O)O + [CH2]CF	392.9
C-C	[CH2]OP(=O)(O)O + [CH2]F	388.0
C-F	[CH2]COP(=O)(O)O + fluorine atom, [F]	475.4
O-H	[O]P(=O)(O)OCCF + hydrogen atom, [H]	484.3
C-H	O=P(O)(O)O[CH]CF + hydrogen atom, [H]	416.1
C-H	O=P(O)(O)OC[CH]F + hydrogen atom, [H]	424.3

## CC(=O)NN1CCN(C(C)=O)CC1

bond	radicals formed	enthalpy of homolysis (kJ/mol)
C-C	methyl radical, [CH3] + CC(=O)N1CCN(N[C]=O)CC1	366.5
C-N	acetyl radical, C[C]=O + CC(=O)N1CCN([NH])CC1	318.6
N-N	CC([NH])=O + CC(=O)N1CC[N]CC1	300.7
C-N	CC(=O)NN1CC[N]CC1 + acetyl radical, C[C]=O	382.5
C-C	CC(=O)NN1CCN([C]=O)CC1 + methyl radical, [CH3]	362.6
C-H	[CH2]C(=O)NN1CCN(C(C)=O)CC1 + hydrogen atom, [H]	411.4
N-H	CC(=O)[N]N1CCN(C(C)=O)CC1 + hydrogen atom, [H]	354.6
C-H	CC(=O)NN1[CH]CN(C(C)=O)CC1 + hydrogen atom, [H]	405.2
C-H	CC(=O)NN1C[CH]N(C(C)=O)CC1 + hydrogen atom, [H]	391.8
C-H	[CH2]C(=O)N1CCN(NC(C)=O)CC1 + hydrogen atom, [H]	415.1

## Brc1nccc(-c2ccncc2)n1

bond	radicals formed	enthalpy of homolysis (kJ/mol)
C-Br	bromine atom, [Br] + [c]1nccc(-c2ccncc2)n1	324.9
C-C	Brc1n[c]ccn1 + [c]1ccncc1	476.2
C-H	Brc1n[c]cc(-c2ccncc2)n1 + hydrogen atom, [H]	451.3
C-H	Brc1nc[c]c(-c2ccncc2)n1 + hydrogen atom, [H]	476.9
C-H	Brc1nccc(-c2[c]cncc2)n1 + hydrogen atom, [H]	481.8
C-H	Brc1nccc(-c2c[c]ncc2)n1 + hydrogen atom, [H]	450.3